Enthalpies of isomers (calculated, gas phase, 298.15 K)

C7H9FO3 (±0.009 eV)

isomer: relative enthalpy (eV)
- O=C(O)[C@@H]1CC[C@H](CF)C1=O: 0.050
- O=C(O)[C@@H]1CC[C@@H](CF)C1=O: 0.000

C6H10O5S (±0.02 eV)

- COC(=O)/C=C/[C@@H](O)S(C)(=O)=O: 1.084
- C[S@@](=O)CC(=O)OCCC(=O)O: 0.190
- CC(=O)[C@@H](CS(C)(=O)=O)C(=O)O: 0.000
- CS(=O)(=O)[C@@H]1CO[C@@H](C(=O)O)C1: 0.473

C6H8F2N2O2 (±0.01 eV)

- NC[C@@H]1C(=O)NC(=O)[C@H]1C(F)F: 0.000
- NC[C@@H]1C(=O)NC(=O)[C@@H]1C(F)F: 0.185

C5H14N2Si (±0.008 eV)

- C[Si](C)(C)[C@@H]1N[C@H]1N: 0.000
- C[Si](C)(C)[C@@H]1N[C@@H]1N: 0.033

C12H20FNO2 (±0.011 eV)

- COC(=O)[C@@H]1CC[C@]2(F)CCCC[C@@H](N)[C@@H]12: 0.021
- COC(=O)[C@@H]1CC[C@]2(F)CCCC[C@H](N)[C@@H]12: 0.000
- COC(=O)[C@@H]1CC[C@@]2(F)CCCC[C@@H](N)[C@H]12: 0.113
- COC(=O)[C@@H]1CC[C@@]2(F)CCCC[C@@H](N)[C@@H]12: 0.039

C13H18F2N2O3S (±0.013 eV)

- CSc1noc(C)c1C(F)(F)O[C@@H]1OC[C@@H]2CCNC[C@H]21: 0.148
- CSc1noc(C)c1C(F)(F)O[C@@H]1OC[C@@H]2CCNC[C@@H]21: 0.029
- CSc1noc(C)c1C(F)(F)O[C@@H]1OC[C@H]2CCNC[C@@H]21: 0.097
- CSc1noc(C)c1C(F)(F)O[C@@H]1OC[C@H]2CCNC[C@H]21: 0.000

C11H21OP (±0.01 eV)

- C=C[C@@H]1C[C@H](P(C)C)CC[C@@H]1OC: 0.000
- C=C[C@@H]1C[C@@H](P(C)C)CC[C@H]1OC: 0.054
- C=C[C@@H]1C[C@@H](P(C)C)CC[C@@H]1OC: 0.060
- C=C[C@@H]1C[C@H](P(C)C)CC[C@H]1OC: 0.007

C9H11F3O (±0.02 eV)

- CC(=O)[C@@H]1CCC=C[C@H]1C(F)(F)F: 0.000
- FC(F)(F)O/C=C\C=C\C1CCC1: 1.720
- FC(F)(F)O/C(=C\C1CC1)C1CC1: 2.169
- O=C(/C=C/CC1CC1)CC(F)(F)F: 1.279
- C=CO[C@@H](/C=C/C(F)(F)F)C1CC1: 2.241